Calculated vibrations (isolated molecules, harmonic)

CN(c1nn[nH]n1)C1CCCCC1, C8H15N5

Harmonic vibrations (cm^-1): 30, 62, 91, 134, 168, 202, 230, 288, 302, 318, 351, 416, 447, 477, 496, 529, 549, 714, 738, 776, 801, 812, 862, 905, 911, 940, 969, 1012, 1037, 1051, 1067, 1078, 1092, 1125, 1150, 1155, 1166, 1178, 1200, 1219, 1243, 1285, 1293, 1296, 1302, 1339, 1358, 1372, 1386, 1387, 1389, 1394, 1433, 1462, 1487, 1491, 1495, 1496, 1502, 1508, 1514, 1517, 1611, 3012, 3018, 3019, 3025, 3027, 3029, 3069, 3077, 3078, 3080, 3083, 3094, 3114, 3161, 3675
Zero-point energy: 6.644 eV
Entropy at 298.15 K (vibrations below 60 cm^-1 counted as 60): 448.4 J/(mol K)
Rotational constants (GHz): 1.819, 0.455, 0.421

FC(F)[C@H]1CCC[C@@H]1CSc1nnns1, C8H11F2N3S2

Harmonic vibrations (cm^-1): 20, 27, 41, 72, 79, 140, 162, 183, 224, 236, 260, 283, 334, 381, 445, 467, 546, 554, 558, 619, 630, 650, 708, 717, 752, 817, 868, 888, 892, 923, 936, 970, 994, 1014, 1030, 1062, 1084, 1106, 1119, 1132, 1170, 1174, 1216, 1233, 1258, 1274, 1296, 1308, 1320, 1329, 1344, 1356, 1367, 1379, 1388, 1420, 1427, 1452, 1496, 1500, 1517, 3033, 3041, 3051, 3054, 3064, 3091, 3098, 3099, 3110, 3124, 3124
Zero-point energy: 5.333 eV
Entropy at 298.15 K (vibrations below 60 cm^-1 counted as 60): 506.8 J/(mol K)
Rotational constants (GHz): 0.807, 0.281, 0.227

O=C(O)CC(=O)[C@H](O)[N+](=O)[O-], C4H5NO6

Harmonic vibrations (cm^-1): 18, 45, 50, 98, 149, 195, 283, 303, 332, 413, 453, 491, 507, 545, 639, 651, 674, 687, 792, 853, 894, 929, 977, 1149, 1168, 1195, 1241, 1292, 1314, 1359, 1388, 1418, 1444, 1457, 1631, 1787, 1815, 3075, 3139, 3161, 3719, 3765
Zero-point energy: 2.944 eV
Entropy at 298.15 K (vibrations below 60 cm^-1 counted as 60): 432.7 J/(mol K)
Rotational constants (GHz): 1.801, 0.765, 0.664

CCc1cnc(S[C@H]2CO[C@@H]3CCC[C@H]3C2)cc1[N+](=O)[O-], C15H20N2O3S

Harmonic vibrations (cm^-1): 17, 34, 39, 48, 80, 85, 109, 123, 144, 154, 181, 193, 201, 218, 263, 281, 334, 348, 354, 361, 386, 400, 424, 438, 471, 505, 536, 553, 593, 594, 624, 680, 703, 745, 769, 782, 796, 812, 821, 848, 882, 899, 905, 910, 913, 949, 960, 971, 986, 1008, 1042, 1052, 1081, 1086, 1089, 1096, 1107, 1144, 1155, 1166, 1176, 1186, 1202, 1232, 1238, 1242, 1252, 1269, 1280, 1300, 1305, 1309, 1318, 1326, 1332, 1334, 1354, 1359, 1374, 1375, 1394, 1396, 1412, 1416, 1420, 1490, 1494, 1496, 1497, 1500, 1504, 1505, 1518, 1523, 1581, 1595, 1650, 2934, 2988, 3005, 3017, 3042, 3045, 3054, 3062, 3072, 3079, 3093, 3099, 3110, 3112, 3126, 3127, 3133, 3142, 3162, 3219
Zero-point energy: 9.251 eV
Entropy at 298.15 K (vibrations below 60 cm^-1 counted as 60): 602.1 J/(mol K)
Rotational constants (GHz): 0.800, 0.109, 0.100

OB(O)[C@H]1C[C@@H](Cl)N1, C3H7BClNO2

Harmonic vibrations (cm^-1): 47, 129, 165, 204, 312, 331, 363, 492, 564, 584, 618, 666, 689, 730, 894, 930, 959, 1002, 1036, 1066, 1078, 1117, 1128, 1228, 1264, 1275, 1287, 1318, 1360, 1421, 1455, 1486, 3078, 3098, 3137, 3165, 3571, 3764, 3847
Zero-point energy: 3.153 eV
Entropy at 298.15 K (vibrations below 60 cm^-1 counted as 60): 373.8 J/(mol K)
Rotational constants (GHz): 2.872, 1.213, 0.985